Calculated electron affinities of radicals (isolated molecules, 298.15 K, from a machine-learned potential, ±0.03 eV)

radical: anion; electron affinity (eV)
COC(=O)[CH]C=Cc1cccc([N+](=O)[O-])c1: COC(=O)[CH-]C=Cc1cccc([N+](=O)[O-])c1; 2.379